**Heats of reaction (calculated, isolated molecules, 298.15 K, ±2 kJ/mol)**

reaction                                   type                                ΔH (kJ/mol)  ΔG (kJ/mol)
N#CC1CCN=N1 + C = C#N + CC1CCN=N1          exchange of groups with methane     15.6         14.4
N#CC1CCN=N1 + O = NC(=O)C1CCN=N1           addition of water to the C≡N bond   -95.7        -48.7
N#CC1CCN=N1 + ClCl = N#CC1N=NCC1Cl + Cl    chlorination of a saturated carbon  -112.0       -109.5
N#CC1CCN=N1 + ClCl = N#CC1CC(Cl)N=N1 + Cl  chlorination of a saturated carbon  -114.0       -111.5
NC1CCN=N1 + ClCl = NC1N=NCC1Cl + Cl        chlorination of a saturated carbon  -118.7       -115.2
NC1CCN=N1 + ClCl = NC1CC(Cl)N=N1 + Cl      chlorination of a saturated carbon  -118.7       -116.3
NCC1CCN=N1 + ClCl = NCC1CC(Cl)N=N1 + Cl    chlorination of a saturated carbon  -120.0       -118.1
NCC1CCN=N1 + C = CC1CCN=N1 + CN            exchange of groups with methane     24.1         14.8
NCC1CCN=N1 + ClCl = NC(Cl)C1CCN=N1 + Cl    chlorination of a saturated carbon  -145.7       -142.2